Computed bond dissociation enthalpies of CCc1coc(S)c1 (isolated molecules, 298.15 K, machine-learned potential, ±0.02 eV):

bond	radicals formed	bond dissociation enthalpy (eV)
C-C	[CH3] + [CH2]c1coc(S)c1	3.410
C-C	[CH2]C + Sc1c[c]co1	4.735
C-S	CCc1c[c]oc1 + [SH]	4.099
C-H	[CH2]Cc1coc(S)c1 + [H]	4.406
C-H	C[CH]c1coc(S)c1 + [H]	3.848
C-H	CCc1[c]oc(S)c1 + [H]	5.178
S-H	CCc1coc([S])c1 + [H]	3.143
C-H	CCc1[c]c(S)oc1 + [H]	5.200